Proton affinities, computed (isolated molecules, 298.15 K, machine-learned potential, ±0.6 kcal/mol):

C1CCC2CCNCCC2SC1:

| ion formed | atom | proton affinity (kcal/mol) |
| --- | --- | --- |
| C1CCC2CC[NH2+]CCC2SC1 | N | 233.4 |
| C1CCC2CCNCCC2[SH+]C1 | S | 211.4 |

C1CCC2CCNCCCC2NC1:

| ion formed | atom | proton affinity (kcal/mol) |
| --- | --- | --- |
| C1CCC2CCNCCCC2[NH2+]C1 | N | 249.9 |
| C1CCC2CC[NH2+]CCCC2NC1 | N | 237.9 |

C1CCC2CCSC23NCCCC3C1:

| ion formed | atom | proton affinity (kcal/mol) |
| --- | --- | --- |
| C1CCC2CCSC23[NH2+]CCCC3C1 | N | 233.8 |

C1CCC2CCSCCC2NC1:

| ion formed | atom | proton affinity (kcal/mol) |
| --- | --- | --- |
| C1CCC2CCSCCC2[NH2+]C1 | N | 232.3 |
| C1CCC2CC[SH+]CCC2NC1 | S | 207.8 |